## Deprotonation enthalpies (calculated, isolated molecules, 298.15 K, machine-learned potential, ±2 kJ/mol)

### O=[N+]([O-])C1CC(CO)CO1

ion formed: atom, deprotonation enthalpy (kJ/mol)
O=[N+]([O-])C1CC(C[O-])CO1: O, 1506.0
O=[N+]([O-])[C-]1CC(CO)CO1: C, 1510.1

### O=[N+]([O-])C1CC(F)CO1

O=[N+]([O-])[C-]1CC(F)CO1: C, 1499.7